A distorted molecule: calculated positions (Å) and forces (eV/Å, ±0.009); atoms in the order of the SMILES, hydrogens last

CC(=O)/N=C\C=C\c1ccc(C)cc1

Energy above the relaxed shape: 1.66 eV

| atom | x (Å) | y (Å) | z (Å) | Fx (eV/Å) | Fy (eV/Å) | Fz (eV/Å) |
| --- | --- | --- | --- | --- | --- | --- |
| C1 | 1.75 | -4.80 | -0.56 | -0.80 | -2.75 | 6.57 |
| C2 | 0.48 | -4.24 | 0.07 | -1.68 | -1.00 | -2.55 |
| O3 | 0.18 | -4.19 | 1.22 | 0.52 | 0.17 | 0.86 |
| N4 | -0.55 | -4.00 | -0.96 | 2.26 | -2.02 | 1.97 |
| C5 | -0.97 | -2.82 | -1.05 | -1.84 | -0.18 | -2.86 |
| C6 | -0.50 | -1.65 | -0.48 | -0.79 | 5.78 | 0.14 |
| C7 | -1.03 | -0.35 | -0.86 | 0.51 | -5.01 | 0.17 |
| C8 | -0.68 | 0.90 | -0.30 | 0.44 | 0.74 | -0.17 |
| C9 | -1.22 | 2.07 | -0.88 | -0.25 | -1.27 | -0.55 |
| C10 | -0.89 | 3.31 | -0.40 | -0.06 | -2.07 | -0.15 |
| C11 | -0.06 | 3.45 | 0.66 | 1.62 | 1.14 | 3.07 |
| C12 | 0.28 | 4.86 | 1.26 | 1.60 | -2.25 | -0.14 |
| C13 | 0.47 | 2.32 | 1.31 | 0.33 | -2.69 | -1.30 |
| C14 | 0.22 | 1.00 | 0.76 | -0.99 | 4.42 | 0.26 |
| H15 | 2.10 | -4.13 | -1.19 | 2.05 | 3.11 | -3.18 |
| H16 | 1.56 | -5.76 | -1.03 | -0.12 | 0.00 | -0.02 |
| H17 | 2.42 | -4.94 | 0.41 | -0.89 | 0.16 | -2.48 |
| H18 | -1.72 | -2.76 | -1.86 | -0.02 | 0.72 | 0.54 |
| H19 | 0.25 | -1.61 | 0.28 | 0.32 | -0.53 | 0.31 |
| H20 | -1.79 | -0.42 | -1.64 | 0.09 | 0.35 | 0.12 |
| H21 | -1.87 | 1.89 | -1.76 | 0.40 | 0.51 | 0.75 |
| H22 | -1.31 | 4.12 | -0.82 | -1.14 | 2.54 | -1.32 |
| H23 | 0.20 | 4.84 | 2.35 | -0.72 | 0.21 | -0.39 |
| H24 | 1.39 | 5.02 | 1.14 | -1.00 | 0.17 | -0.42 |
| H25 | -0.31 | 5.57 | 0.73 | -0.21 | 0.86 | 0.11 |
| H26 | 1.19 | 2.34 | 2.14 | -0.48 | 0.54 | -0.26 |
| H27 | 0.63 | 0.18 | 1.22 | 0.84 | -1.66 | 0.89 |